## Geometry, computed (isolated molecules, Å, at the energy minimum)

28
C9H15N3O
C 0.781 0.227 -0.469
H 0.878 1.859 0.903
H -2.002 1.571 2.277
H 1.048 -1.928 1.534
C -1.769 2.260 1.468
H -2.071 -2.239 -1.747
N 1.453 1.909 -2.375
O 1.103 -1.765 -2.408
H -1.070 2.157 -0.429
H -1.129 3.055 1.868
H -1.175 -0.427 -0.701
N -0.229 -0.712 -0.911
H 0.289 0.561 2.814
H 2.149 -0.840 2.353
C 1.962 -0.464 0.217
H 2.756 0.273 0.344
H -0.742 -0.506 1.870
N -1.151 1.530 0.365
H -1.490 -1.947 -3.396
C -0.002 -1.594 -1.930
C -1.220 -2.338 -2.416
C 1.389 -0.896 1.576
C 0.176 1.040 0.693
H 2.346 -1.280 -0.386
H -0.964 -3.387 -2.533
H -2.700 2.704 1.125
C 1.185 1.129 -1.564
C 0.197 0.047 1.859

Structure: CN[C@H]1CCC[C@@]1(C#N)NC(C)=O

25
C9H15N
H -0.762 3.813 1.485
H 0.895 -0.300 -3.340
C 1.001 -1.313 -2.955
H 1.173 -2.783 0.180
H -1.758 0.817 4.126
C -1.182 1.155 3.277
H 1.938 -1.727 -3.328
C 1.154 -2.758 -0.908
H 1.808 -0.725 -1.066
H -0.257 0.641 3.058
H -1.200 -1.305 -1.287
C 0.978 -1.332 -1.428
C 0.547 1.099 0.450
N 0.435 2.177 1.130
H 0.330 -3.389 -1.247
C -0.322 -0.769 -0.936
H -2.525 2.682 2.793
C -1.598 2.180 2.537
H -1.540 0.550 0.119
H -1.534 2.624 0.458
C -0.522 0.291 -0.138
H 1.563 0.738 0.318
H 0.185 -1.915 -3.356
C -0.889 2.739 1.337
H 2.083 -3.189 -1.280

Structure: C=CC/N=C\C=C/C(C)C

18
C6H7F2N3
N 0.381 -1.119 1.315
N -3.238 0.038 -2.573
C 2.085 -0.169 -0.053
H -2.075 -0.731 0.224
C -2.597 0.069 -1.612
H 2.206 -1.111 -0.585
N 0.335 2.316 1.658
F 2.923 -0.160 1.011
C 0.513 1.316 1.105
C 0.646 0.003 0.429
H -0.005 0.768 -1.467
H -0.114 -0.988 -1.300
H -1.938 1.025 0.119
H 1.028 -1.105 2.093
C -1.757 0.092 -0.416
C -0.280 -0.039 -0.790
H -0.549 -1.058 1.705
F 2.437 0.853 -0.860

Structure: N#CCC[C@](N)(C#N)C(F)F

18
C6H8BNO2
H 1.184 1.663 -1.078
C 1.920 -0.390 -0.440
O -2.536 0.981 0.849
H -0.700 -0.976 1.568
H 2.925 -0.057 -0.183
N -1.469 -2.576 -1.025
C 1.288 -1.259 0.655
H -0.876 2.787 -1.156
H 1.990 -0.924 -1.391
B -1.506 1.397 0.066
H 1.658 -0.939 1.628
O -1.625 2.584 -0.596
H -3.280 1.588 0.826
C 0.939 0.743 -0.561
C -0.248 0.480 0.004
C -0.935 -1.852 -0.298
H 1.490 -2.320 0.541
C -0.219 -0.929 0.592

Structure: N#C[C@H]1CCC=C1B(O)O

31
C15H15N
C 1.503 -2.440 -2.579
H -2.155 2.980 -0.017
H -1.073 -2.905 1.460
H 0.629 -0.118 -0.281
H 0.286 0.287 2.232
C 1.450 -1.207 -1.927
H 2.504 -0.170 -3.318
H -2.912 0.660 0.550
C 0.632 -1.064 -0.805
H 1.665 2.181 3.005
C 0.052 1.291 1.906
H 2.145 -2.563 -3.442
C -0.134 -2.130 -0.330
C -0.999 -2.008 0.854
H 1.141 4.485 2.267
H -2.293 -1.042 2.155
C -1.314 2.804 0.644
H 0.808 -4.462 -2.609
C -0.054 -3.365 -0.983
H -0.780 4.876 0.750
C -1.863 0.355 0.511
C 0.538 3.654 1.928
H -1.621 0.212 -0.545
H -0.631 -4.202 -0.616
N 2.259 -0.147 -2.342
C 0.754 -3.508 -2.103
H 1.921 0.761 -2.070
C -1.026 1.498 1.049
C -1.721 -0.946 1.239
C -0.541 3.873 1.075
C 0.830 2.362 2.342

Structure: Nc1cccc(/C=C\Cc2ccccc2)c1

31
C9H20ClP
C 0.267 -1.714 -0.818
Cl -1.512 -1.328 1.827
H 1.957 0.524 -2.135
H -0.457 2.319 -0.652
H 2.313 -3.367 -1.968
H -1.649 -0.728 -0.895
H 3.812 -2.948 -1.115
H -0.262 1.563 3.030
H -3.345 0.672 1.053
H 3.477 -0.348 -2.276
H -1.913 0.956 3.175
C -0.630 -0.501 -0.579
C 2.400 -0.471 -2.158
H 0.353 -0.044 1.281
H 0.113 -2.097 -1.831
H -0.284 0.331 -1.196
C 2.728 -3.004 -1.025
H -0.741 3.383 0.717
C -0.404 2.386 0.433
P 2.061 -1.353 -0.581
C -1.282 1.338 1.127
C -2.708 1.428 0.595
C -0.658 -0.046 0.874
H -3.124 2.409 0.825
H 0.640 2.286 0.736
H 2.491 -3.716 -0.236
H -1.628 2.657 2.796
C -1.273 1.641 2.625
H 2.008 -1.016 -3.018
H -0.005 -2.513 -0.125
H -2.742 1.299 -0.487

Structure: CP(C)CC[C@H](Cl)C(C)(C)C